Tautomers, computed (gas phase, 298.15 K, ±0.014 to 0.03 eV):

{"tautomer_a": "CC(=O)CC1C=CC=CC1=O", "tautomer_b": "CC(=O)C=C1CC=CCC1=O", "delta_h_a_to_b_ev": 0.287, "delta_g_a_to_b_ev": 0.261}
{"tautomer_a": "CC(=O)CC1C=CC=CC1=O", "tautomer_b": "CC(=O)C=C1C=CCC=C1O", "delta_h_a_to_b_ev": 0.148, "delta_g_a_to_b_ev": 0.166}
{"tautomer_a": "CC(=O)CC1C=CC=CC1=O", "tautomer_b": "C=C(O)CC1=CCC=CC1=O", "delta_h_a_to_b_ev": 0.264, "delta_g_a_to_b_ev": 0.303}
{"tautomer_a": "CC(=O)CC1C=CC=CC1=O", "tautomer_b": "CC(O)=CC1=CCC=CC1=O", "delta_h_a_to_b_ev": 0.018, "delta_g_a_to_b_ev": 0.049}
{"tautomer_a": "CC(C)C(C)C(=O)O", "tautomer_b": "CC(=C(O)O)C(C)C", "delta_h_a_to_b_ev": 1.124, "delta_g_a_to_b_ev": 1.092}
{"tautomer_a": "C=CC1(C=O)SCCC1(COC(F)(F)F)C(N)=O", "tautomer_b": "C=CC1(C=O)SCCC1(COC(F)(F)F)C(=N)O", "delta_h_a_to_b_ev": 0.564, "delta_g_a_to_b_ev": 0.565}
{"tautomer_a": "C=Cc1cccc(C(=O)NCC(C)C)c1", "tautomer_b": "C=Cc1cccc(C(O)=NCC(C)C)c1", "delta_h_a_to_b_ev": 0.584, "delta_g_a_to_b_ev": 0.587}
{"tautomer_a": "Cc1nc(N)cs1", "tautomer_b": "CC1=NC(=N)CS1", "delta_h_a_to_b_ev": 0.424, "delta_g_a_to_b_ev": 0.420}
{"tautomer_a": "Cc1nc(N)cs1", "tautomer_b": "C=C1NC(N)=CS1", "delta_h_a_to_b_ev": 1.050, "delta_g_a_to_b_ev": 1.072}
{"tautomer_a": "Cc1nc(N)cs1", "tautomer_b": "C=C1NC(=N)CS1", "delta_h_a_to_b_ev": 0.659, "delta_g_a_to_b_ev": 0.663}
{"tautomer_a": "Cc1nc(N)cs1", "tautomer_b": "C=C1N=C(N)CS1", "delta_h_a_to_b_ev": 0.457, "delta_g_a_to_b_ev": 0.478}
{"tautomer_a": "NS(=O)(=O)c1c[nH]nn1", "tautomer_b": "NS(=O)(=O)c1cn[nH]n1", "delta_h_a_to_b_ev": -0.114, "delta_g_a_to_b_ev": -0.113}
{"tautomer_a": "NS(=O)(=O)c1c[nH]nn1", "tautomer_b": "NS(=O)(=O)c1cnn[nH]1", "delta_h_a_to_b_ev": 0.054, "delta_g_a_to_b_ev": 0.053}
{"tautomer_a": "CC(=O)C1C=C1S(C)(=O)=O", "tautomer_b": "CC(O)=C1C=C1S(C)(=O)=O", "delta_h_a_to_b_ev": 0.993, "delta_g_a_to_b_ev": 0.980}
{"tautomer_a": "CC(=O)C1C=C1S(C)(=O)=O", "tautomer_b": "CC(=O)C1=C(S(C)(=O)=O)C1", "delta_h_a_to_b_ev": 0.092, "delta_g_a_to_b_ev": 0.078}
{"tautomer_a": "CC(=O)C1C=C1S(C)(=O)=O", "tautomer_b": "C=C(O)C1=C(S(C)(=O)=O)C1", "delta_h_a_to_b_ev": 0.284, "delta_g_a_to_b_ev": 0.322}
{"tautomer_a": "CC(=O)C1C=C1S(C)(=O)=O", "tautomer_b": "C=C(O)C1C=C1S(C)(=O)=O", "delta_h_a_to_b_ev": 0.508, "delta_g_a_to_b_ev": 0.555}
{"tautomer_a": "CCc1ccc(OC)cn1", "tautomer_b": "CC=C1C=CC(OC)=CN1", "delta_h_a_to_b_ev": 1.035, "delta_g_a_to_b_ev": 1.011}